# Computed acidities (isolated molecules, 298.15 K, ±0.02 eV)

## CC1CCC(CO)CC1

| ion formed | atom | deprotonation enthalpy (eV) |
| --- | --- | --- |
| CC1CCC(C[O-])CC1 | O | 16.239 |

## CCC1CCC(S)CC1

| ion formed | atom | deprotonation enthalpy (eV) |
| --- | --- | --- |
| CCC1CCC([S-])CC1 | S | 15.296 |